Vibrations (computed, isolated molecules, harmonic)

CC(=O)Nc1cnc2ncnc(/C=N/O)c2n1, C9H8N6O2

Frequencies (harmonic, cm-1): 31, 43, 44, 57, 87, 105, 160, 163, 175, 257, 275, 311, 341, 363, 415, 456, 465, 520, 538, 548, 550, 585, 616, 631, 645, 682, 740, 796, 818, 854, 897, 943, 959, 974, 990, 992, 1008, 1023, 1060, 1078, 1169, 1228, 1245, 1283, 1297, 1326, 1356, 1390, 1404, 1423, 1436, 1475, 1486, 1496, 1506, 1548, 1588, 1607, 1630, 1673, 1780, 3056, 3131, 3174, 3175, 3196, 3237, 3610, 3833
Zero-point energy: 472 kJ/mol
Entropy at 298.15 K (vibrations below 60 cm^-1 counted as 60): 517.7 J/(mol K)
Rotational constants (GHz): 0.752, 0.279, 0.204

CC(=O)Nc1cnccc1Cn1ccnc1, C11H12N4O

Frequencies (harmonic, cm-1): 49, 67, 76, 94, 101, 114, 135, 194, 235, 279, 293, 340, 362, 414, 433, 462, 529, 562, 602, 623, 640, 674, 694, 728, 741, 778, 800, 841, 844, 874, 901, 916, 937, 972, 983, 993, 1020, 1048, 1064, 1092, 1096, 1136, 1195, 1222, 1235, 1251, 1264, 1275, 1307, 1308, 1319, 1384, 1399, 1406, 1430, 1438, 1479, 1484, 1496, 1530, 1540, 1541, 1548, 1614, 1644, 1755, 3047, 3057, 3119, 3122, 3157, 3168, 3178, 3194, 3253, 3254, 3276, 3637
Zero-point energy: 588 kJ/mol
Entropy at 298.15 K (vibrations below 60 cm^-1 counted as 60): 492.8 J/(mol K)
Rotational constants (GHz): 0.879, 0.459, 0.371

CC(=O)Nc1cnccc1/N=C/[C@@H]1CC[C@@H]2CCC[C@@H]2C1, C17H23N3O

Frequencies (harmonic, cm-1): 13, 29, 31, 48, 53, 82, 86, 94, 130, 166, 179, 192, 208, 243, 262, 304, 321, 332, 352, 400, 418, 440, 481, 508, 516, 575, 581, 585, 605, 617, 661, 673, 682, 714, 777, 787, 800, 829, 837, 854, 865, 878, 895, 908, 922, 945, 950, 964, 976, 983, 987, 1017, 1021, 1038, 1053, 1057, 1058, 1077, 1079, 1093, 1113, 1153, 1182, 1185, 1201, 1215, 1228, 1240, 1248, 1254, 1267, 1276, 1289, 1296, 1299, 1310, 1327, 1334, 1339, 1340, 1349, 1365, 1376, 1391, 1399, 1402, 1406, 1416, 1455, 1478, 1486, 1490, 1495, 1495, 1497, 1501, 1507, 1524, 1559, 1624, 1634, 1702, 1759, 2980, 3015, 3017, 3023, 3027, 3035, 3038, 3048, 3052, 3056, 3065, 3066, 3068, 3087, 3092, 3096, 3115, 3135, 3156, 3175, 3198, 3246, 3593
Zero-point energy: 999 kJ/mol
Entropy at 298.15 K (vibrations below 60 cm^-1 counted as 60): 603.1 J/(mol K)
Rotational constants (GHz): 0.503, 0.152, 0.130

CC(=O)Nc1cnccc1/N=C\[C@@H]1CC[C@H]2CCC[C@@H]2C1, C17H23N3O

Frequencies (harmonic, cm-1): 8, 21, 38, 42, 49, 70, 79, 84, 106, 166, 172, 180, 236, 261, 289, 318, 328, 336, 367, 391, 398, 463, 474, 493, 515, 547, 560, 573, 599, 620, 635, 649, 672, 692, 771, 785, 792, 807, 842, 854, 857, 873, 914, 922, 930, 947, 949, 976, 979, 982, 1003, 1020, 1024, 1029, 1057, 1064, 1074, 1081, 1096, 1127, 1139, 1154, 1164, 1176, 1208, 1218, 1221, 1249, 1250, 1262, 1266, 1271, 1289, 1293, 1307, 1312, 1326, 1331, 1334, 1339, 1349, 1364, 1374, 1389, 1405, 1408, 1410, 1425, 1455, 1477, 1485, 1492, 1493, 1496, 1500, 1500, 1501, 1521, 1559, 1622, 1634, 1704, 1760, 2970, 2985, 3007, 3011, 3021, 3038, 3040, 3054, 3056, 3065, 3067, 3072, 3076, 3084, 3090, 3098, 3117, 3133, 3160, 3173, 3197, 3243, 3602
Zero-point energy: 999 kJ/mol
Entropy at 298.15 K (vibrations below 60 cm^-1 counted as 60): 606.1 J/(mol K)
Rotational constants (GHz): 0.560, 0.151, 0.136